# Conformers (calculated, isolated molecules, atoms numbered as in the SMILES, hydrogens last, ±0.4 kJ/mol)

## O=C(O)NC(=O)Nc1ccco1

conformer: shape, relative energy (kJ/mol)
1: O1-C2-O3-H13 0°; O1-C2-N4-C5 0°; C2-N4-C5-O6 -179°; N4-C5-N7-C8 180°; C5-N7-C8-C9 0°; hydrogen bond N7-H···O1 1.91 Å, 0.00
2: O1-C2-O3-H13 180°; O1-C2-N4-C5 180°; C2-N4-C5-O6 1°; N4-C5-N7-C8 8°; C5-N7-C8-C9 -86°; hydrogen bond O3-H···O6 1.69 Å, 8.51
3: O1-C2-O3-H13 180°; O1-C2-N4-C5 -180°; C2-N4-C5-O6 0°; N4-C5-N7-C8 180°; C5-N7-C8-C9 0°; hydrogen bond O3-H···O6 1.69 Å, 15.02
4: O1-C2-O3-H13 180°; O1-C2-N4-C5 -179°; C2-N4-C5-O6 -1°; N4-C5-N7-C8 0°; C5-N7-C8-C9 180°; hydrogen bond O3-H···O6 1.68 Å, 15.43
5: O1-C2-O3-H13 0°; O1-C2-N4-C5 179°; C2-N4-C5-O6 -179°; N4-C5-N7-C8 -180°; C5-N7-C8-C9 0°, 18.47

## N#C[C@@H](O)CC(F)F

1: C2-C3-O4-H10 -62°; C2-C3-C5-C6 177°; C3-C5-C6-F7 -61°, 0.00
2: C2-C3-O4-H10 72°; C2-C3-C5-C6 -53°; C3-C5-C6-F7 -57°, 1.20
3: C2-C3-O4-H10 -62°; C2-C3-C5-C6 59°; C3-C5-C6-F7 177°, 3.49
4: C2-C3-O4-H10 58°; C2-C3-C5-C6 60°; C3-C5-C6-F7 59°, 5.60
5: C2-C3-O4-H10 -53°; C2-C3-C5-C6 78°; C3-C5-C6-F7 -58°, 8.88

## C=C/C(CC#CC)=N/O

1: C1-C2-C3-C4 2°; C2-C3-C4-C5 -75°; C3-N8-O9-H18 180°, 0.00
2: C1-C2-C3-C4 153°; C2-C3-C4-C5 4°; C3-N8-O9-H18 178°, 9.35

## C[P@@](CC(C)(C)C)c1cccc(F)c1Cl

1: C1-P2-C3-C4 -99°; P2-C3-C4-C5 175°; C1-P2-C8-C9 4°, 0.00
2: C1-P2-C3-C4 -171°; P2-C3-C4-C5 64°; C1-P2-C8-C9 -45°, 5.85
3: C1-P2-C3-C4 -106°; P2-C3-C4-C5 -64°; C1-P2-C8-C9 122°, 9.02
4: C1-P2-C3-C4 69°; P2-C3-C4-C5 72°; C1-P2-C8-C9 3°, 13.39

## CCC(=O)OC(=O)CCc1ccccc1

1: C1-C2-C3-O4 4°; C2-C3-O5-C6 74°; C3-O5-C6-O7 6°; O5-C6-C8-C9 119°; C6-C8-C9-C10 -56°, 0.00
2: C1-C2-C3-O4 7°; C2-C3-O5-C6 78°; C3-O5-C6-O7 5°; O5-C6-C8-C9 127°; C6-C8-C9-C10 -59°, 0.00
3: C1-C2-C3-O4 -17°; C2-C3-O5-C6 27°; C3-O5-C6-O7 27°; O5-C6-C8-C9 45°; C6-C8-C9-C10 46°, 0.44
4: C1-C2-C3-O4 4°; C2-C3-O5-C6 -170°; C3-O5-C6-O7 -142°; O5-C6-C8-C9 144°; C6-C8-C9-C10 -70°, 2.99

## CP(C)N[C@@H](C(=O)O)c1ccc(C(F)(F)F)cc1

1: C1-P2-N4-C5 -165°; P2-N4-C5-C6 174°; N4-C5-C6-O7 29°; C5-C6-O8-H27 -176°; N4-C5-C9-C10 109°, 0.00
2: C1-P2-N4-C5 -165°; P2-N4-C5-C6 174°; N4-C5-C6-O7 28°; C5-C6-O8-H27 -176°; N4-C5-C9-C10 110°, 0.06
3: C1-P2-N4-C5 64°; P2-N4-C5-C6 97°; N4-C5-C6-O7 24°; C5-C6-O8-H27 -177°; N4-C5-C9-C10 -17°, 3.32
4: C1-P2-N4-C5 -106°; P2-N4-C5-C6 157°; N4-C5-C6-O7 4°; C5-C6-O8-H27 -179°; N4-C5-C9-C10 148°, 4.01
5: C1-P2-N4-C5 166°; P2-N4-C5-C6 92°; N4-C5-C6-O7 23°; C5-C6-O8-H27 -176°; N4-C5-C9-C10 -60°, 4.82